**Calculated bond dissociation enthalpies of NCCC(=O)C[N+](=O)[O-] (gas phase, 298.15 K, ±0.02 eV)**

bond	radicals formed	bond dissociation enthalpy (eV)
N-H	[NH]CCC(=O)C[N+](=O)[O-] + [H]	4.390
C-H	NCCC(=O)[CH][N+](=O)[O-] + [H]	4.181
C-H	NC[CH]C(=O)C[N+](=O)[O-] + [H]	4.038
C-H	N[CH]CC(=O)C[N+](=O)[O-] + [H]	3.948
C-C	[CH2]CN + O=[C]C[N+](=O)[O-]	3.806
C-N	[NH2] + [CH2]CC(=O)C[N+](=O)[O-]	3.767
C-C	NCC[C]=O + [CH2][N+](=O)[O-]	3.506
C-C	[CH2]N + [CH2]C(=O)C[N+](=O)[O-]	3.374
C-N	[CH2]C(=O)CCN + O=[N+][O-]	2.243